Conformers (computed, isolated molecules, atoms numbered as in the SMILES, hydrogens last, from a machine-learned potential, ±0.4 kJ/mol)

CC(=O)C[C@@](N)(O)c1cccs1:

conformer: shape | ΔE (kJ/mol)
- 1: C1-C2-C4-C5 -118°; C2-C4-C5-N6 176°; C4-C5-N6-H18 -178°; C4-C5-O7-H20 35°; C4-C5-C8-C9 -102°; hydrogen bond O7-H···O3 1.93 Å | 0.00
- 2: C1-C2-C4-C5 167°; C2-C4-C5-N6 -64°; C4-C5-N6-H18 65°; C4-C5-O7-H20 -57°; C4-C5-C8-C9 85°; hydrogen bond O7-H···O3 2.05 Å | 0.11
- 3: C1-C2-C4-C5 -118°; C2-C4-C5-N6 179°; C4-C5-N6-H18 -176°; C4-C5-O7-H20 31°; C4-C5-C8-C9 70°; hydrogen bond O7-H···O3 1.92 Å | 3.16
- 4: C1-C2-C4-C5 -126°; C2-C4-C5-N6 179°; C4-C5-N6-H18 -174°; C4-C5-O7-H20 36°; C4-C5-C8-C9 65°; hydrogen bond O7-H···O3 1.90 Å | 3.42
- 5: C1-C2-C4-C5 -113°; C2-C4-C5-N6 -69°; C4-C5-N6-H18 175°; C4-C5-O7-H20 177°; C4-C5-C8-C9 92°; hydrogen bond N6-H···O3 2.16 Å | 8.28

CN(C)c1csc(O)n1:

- 1: C1-N2-C4-C5 143°; S6-C7-O8-H17 178° | 0.00
- 2: C1-N2-C4-C5 -8°; S6-C7-O8-H17 2° | 14.05